Reaction energies (calculated, gas phase, 298.15 K, from a machine-learned potential, ±3 kJ/mol)

reaction: ΔH (kJ/mol)
CSCNS(=O)(=O)CO + Cl → CSCNS(=O)(=O)CCl + O: -6.1
CS(=O)CNS(=O)(=O)CCl + O → CSCNS(=O)(=O)CCl + OO: 222.0
O=S(=O)(CCl)NCSCCl + Cl → CSCNS(=O)(=O)CCl + ClCl: 110.2
CSC(Cl)NS(=O)(=O)CCl + Cl → CSCNS(=O)(=O)CCl + ClCl: 122.7
CSC(Cl)NS(=O)(=O)CF + Cl → CSCNS(=O)(=O)CF + ClCl: 116.3
CS(=O)CNS(=O)(=O)CF + O → CSCNS(=O)(=O)CF + OO: 219.8
O=S(=O)(CF)NCSCCl + Cl → CSCNS(=O)(=O)CF + ClCl: 110.3
CS(=O)CNS(=O)(=O)CN + O → CSCNS(=O)(=O)CN + OO: 221.9
NCS(=O)(=O)NCSCCl + Cl → CSCNS(=O)(=O)CN + ClCl: 106.8
CSC(Cl)NS(=O)(=O)CN + Cl → CSCNS(=O)(=O)CN + ClCl: 120.3
CC(=O)NCS(=O)(=O)NCS(C)=O + O → CSCNS(=O)(=O)CNC(C)=O + OO: 222.9
CC(=O)O + CSCNS(=O)(=O)CN → CSCNS(=O)(=O)CNC(C)=O + O: -19.4
CC + CSCNS(=O)(=O)CNC=O → CSCNS(=O)(=O)CNC(C)=O + C: -37.6
CSCNS(=O)(=O)CNC(=O)CCl + Cl → CSCNS(=O)(=O)CNC(C)=O + ClCl: 110.4
CS(=O)CNS(=O)(=O)CO + O → CSCNS(=O)(=O)CO + OO: 209.2
CSCNS(=O)(=O)C=O + [H][H] → CSCNS(=O)(=O)CO: -108.7
CSCNS(=O)(=O)C(O)Cl + Cl → CSCNS(=O)(=O)CO + ClCl: 114.2
CSC(Cl)NS(=O)(=O)CO + Cl → CSCNS(=O)(=O)CO + ClCl: 121.9
O=S(=O)(CS)NCSCCl + Cl → CSCNS(=O)(=O)CS + ClCl: 110.3
CS(=O)CNS(=O)(=O)CS + O → CSCNS(=O)(=O)CS + OO: 216.7
CSC(Cl)NS(=O)(=O)CS + Cl → CSCNS(=O)(=O)CS + ClCl: 116.2
CSCNS(=O)(=O)Cc1ccc(Cl)cc1 + Cl → CSCNS(=O)(=O)Cc1ccccc1 + ClCl: 121.6
CSCNS(=O)(=O)C(Cl)c1ccccc1 + Cl → CSCNS(=O)(=O)Cc1ccccc1 + ClCl: 96.7
CS(=O)CNS(=O)(=O)Cc1ccccc1 + O → CSCNS(=O)(=O)Cc1ccccc1 + OO: 220.9
CSCNS(=O)(=O)Cc1ccccc1Cl + Cl → CSCNS(=O)(=O)Cc1ccccc1 + ClCl: 120.5
CS(=O)CS(=O)(=O)NCBr + O → CSCS(=O)(=O)NCBr + OO: 203.5
O=S(=O)(CSCCl)NCBr + Cl → CSCS(=O)(=O)NCBr + ClCl: 115.4
CSCS(=O)(=O)NCN + Br → CSCS(=O)(=O)NCBr + N: -2.0
CSC(Cl)S(=O)(=O)NCBr + Cl → CSCS(=O)(=O)NCBr + ClCl: 95.6
CC + CSCS(=O)(=O)NCC(C)C → CSCS(=O)(=O)NCC(C)(C)C + C: -23.8
CC(C)(C)CNS(=O)(=O)CSCCl + Cl → CSCS(=O)(=O)NCC(C)(C)C + ClCl: 113.0
CSCS(=O)(=O)NC(Cl)C(C)(C)C + Cl → CSCS(=O)(=O)NCC(C)(C)C + ClCl: 124.4
CC(C)(C)C + CNS(=O)(=O)CSC → CSCS(=O)(=O)NCC(C)(C)C + C: -20.7
CSCS(=O)(=O)NCC(C)(O)C#N → CSCS(=O)(=O)NCC(C)=O + C#N: 43.9
CSCS(=O)(=O)NCC(C)O → CSCS(=O)(=O)NCC(C)=O + [H][H]: 61.1
CSCS(=O)(=O)NCC(C)(O)O → CSCS(=O)(=O)NCC(C)=O + O: 24.7
CN=C(C)CNS(=O)(=O)CSC + O → CSCS(=O)(=O)NCC(C)=O + CN: 7.6
O=CCNS(=O)(=O)CSCCl + Cl → CSCS(=O)(=O)NCC=O + ClCl: 111.6
CN=CCNS(=O)(=O)CSC + O → CSCS(=O)(=O)NCC=O + CN: 33.2
CSCS(=O)(=O)NCCO → CSCS(=O)(=O)NCC=O + [H][H]: 84.8
CSCS(=O)(=O)NCC(=O)O + O → CSCS(=O)(=O)NCC=O + OO: 375.7
CS(=O)CS(=O)(=O)NCCN + O → CSCS(=O)(=O)NCCN + OO: 217.3
CSC(Cl)S(=O)(=O)NCCN + Cl → CSCS(=O)(=O)NCCN + ClCl: 97.8
CSCS(=O)(=O)NC(Cl)CN + Cl → CSCS(=O)(=O)NCCN + ClCl: 131.0
CCN + CNS(=O)(=O)CSC → CSCS(=O)(=O)NCCN + C: -22.5